Bond dissociation enthalpy by substituent (calculated, gas phase, 298.15 K, ±2 kJ/mol)

substituent: molecule | product | bond dissociation enthalpy (kJ/mol)
- mercapto: O=S(=O)(CCl)NCS | O=S(=O)(CCl)[N]CS + [H] | 421.3
- acetamido: CC(=O)NCNS(=O)(=O)CCl | CC(=O)NC[N]S(=O)(=O)CCl + [H] | 448.8
- isopropyl: CC(C)CNS(=O)(=O)CCl | CC(C)C[N]S(=O)(=O)CCl + [H] | 425.5
- nitro: O=[N+]([O-])CNS(=O)(=O)CCl | O=[N+]([O-])C[N]S(=O)(=O)CCl + [H] | 452.4
- cyano: N#CCNS(=O)(=O)CCl | N#CC[N]S(=O)(=O)CCl + [H] | 438.3
- phenyl: O=S(=O)(CCl)NCc1ccccc1 | O=S(=O)(CCl)[N]Cc1ccccc1 + [H] | 434.3
- fluoro: O=S(=O)(CCl)NCF | O=S(=O)(CCl)[N]CF + [H] | 449.2
- acetyl: CC(=O)CNS(=O)(=O)CCl | CC(=O)C[N]S(=O)(=O)CCl + [H] | 445.4
- benzyl: O=S(=O)(CCl)NCCc1ccccc1 | O=S(=O)(CCl)[N]CCc1ccccc1 + [H] | 432.2
- trifluoromethyl: O=S(=O)(CCl)NCC(F)(F)F | O=S(=O)(CCl)[N]CC(F)(F)F + [H] | 435.7
- amino: NCNS(=O)(=O)CCl | NC[N]S(=O)(=O)CCl + [H] | 432.7
- methyl: CCNS(=O)(=O)CCl | CC[N]S(=O)(=O)CCl + [H] | 426.2

- cyano: N#CCNS(=O)(=O)c1cccc(C=O)c1 | N#CCNS(=O)(=O)c1cc[c]c(C=O)c1 + [H] | 476.9
- acetamido: CC(=O)NCNS(=O)(=O)c1cccc(C=O)c1 | CC(=O)NCNS(=O)(=O)c1cc[c]c(C=O)c1 + [H] | 482.7
- methyl: CCNS(=O)(=O)c1cccc(C=O)c1 | CCNS(=O)(=O)c1cc[c]c(C=O)c1 + [H] | 477.4
- formyl: O=CCNS(=O)(=O)c1cccc(C=O)c1 | O=CCNS(=O)(=O)c1cc[c]c(C=O)c1 + [H] | 476.1
- H: CNS(=O)(=O)c1cccc(C=O)c1 | CNS(=O)(=O)c1cc[c]c(C=O)c1 + [H] | 476.3
- trifluoromethyl: O=Cc1cccc(S(=O)(=O)NCC(F)(F)F)c1 | O=Cc1[c]ccc(S(=O)(=O)NCC(F)(F)F)c1 + [H] | 477.1
- acetyl: CC(=O)CNS(=O)(=O)c1cccc(C=O)c1 | CC(=O)CNS(=O)(=O)c1cc[c]c(C=O)c1 + [H] | 478.4
- dimethylamino: CN(C)CNS(=O)(=O)c1cccc(C=O)c1 | CN(C)CNS(=O)(=O)c1cc[c]c(C=O)c1 + [H] | 477.3
- ethyl: CCCNS(=O)(=O)c1cccc(C=O)c1 | CCCNS(=O)(=O)c1cc[c]c(C=O)c1 + [H] | 477.2
- vinyl: C=CCNS(=O)(=O)c1cccc(C=O)c1 | C=CCNS(=O)(=O)c1cc[c]c(C=O)c1 + [H] | 477.6
- fluoro: O=Cc1cccc(S(=O)(=O)NCF)c1 | O=Cc1[c]ccc(S(=O)(=O)NCF)c1 + [H] | 482.8
- amino: NCNS(=O)(=O)c1cccc(C=O)c1 | NCNS(=O)(=O)c1cc[c]c(C=O)c1 + [H] | 478.0